Isomers (computed, isolated molecules, 298.15 K):

**C8H10O3 (±0.9 kJ/mol)**

| isomer | relative enthalpy (kJ/mol) |
| --- | --- |
| C=C/C=C(/C=O)C(=O)COC | 0 |
| C=C/C=C(\C=O)C(=O)COC | 7 |

**C13H13NO (±3 kJ/mol)**

| isomer | relative enthalpy (kJ/mol) |
| --- | --- |
| OCc1ncccc1Cc1ccccc1 | 0 |
| COc1ncccc1Cc1ccccc1 | 7 |
| c1ccc(Cc2coc(C3CC3)n2)cc1 | 91 |
| c1ccc(Cc2nc(C3CC3)co2)cc1 | 94 |

**C17H24N4O2Si (±4 kJ/mol)**

| isomer | relative enthalpy (kJ/mol) |
| --- | --- |
| CO[C@H]1C[C@H]([C@@H](O)c2ccnnc2)c2cncnc2[C@@H]1[Si](C)(C)C | 0 |
| C[Si](C)(C)c1[nH]nc(C(=O)c2cccnn2)c1OCC1CCCC1 | 66 |

**C13H16N2O2 (±1.1 kJ/mol)**

| isomer | relative enthalpy (kJ/mol) |
| --- | --- |
| C=C[C@H](C[C@@H](C=C)[N+](=O)[O-])c1ccc(N)cc1 | 0 |
| C=C[C@@H](C[C@@H](C=C)[N+](=O)[O-])c1ccc(N)cc1 | 2 |